Calculated reaction energies (gas phase, 298.15 K, ±0.6 kcal/mol)

{"reaction": "Cc1cc(N(C)C)no1 + chlorine, ClCl -> CN(C)c1cc(CCl)on1 + hydrogen chloride, Cl", "type": "chlorination of a saturated carbon", "heat_of_reaction_kcal_per_mol": -24.3}
{"reaction": "Cc1cc(N(C)C)no1 + chlorine, ClCl -> Cc1cc(N(C)CCl)no1 + hydrogen chloride, Cl", "type": "chlorination of a saturated carbon", "heat_of_reaction_kcal_per_mol": -32.6}
{"reaction": "Cc1cc(N(C)C)no1 + nitric acid, O[N+](=O)[O-] -> Cc1onc(N(C)C)c1[N+](=O)[O-] + water, O", "type": "nitration of the aromatic ring with nitric acid", "heat_of_reaction_kcal_per_mol": -24.2}
{"reaction": "Cc1cc(N(C)C)no1 + chlorine, ClCl -> Cc1onc(N(C)C)c1Cl + hydrogen chloride, Cl", "type": "chlorination of the aromatic ring", "heat_of_reaction_kcal_per_mol": -24.8}